## Conformers, computed (isolated molecules, atoms numbered as in the SMILES, hydrogens last, from a machine-learned potential, ±0.1 kcal/mol)

### O/C(=C\S)CCF

conformer: shape | energy above the lowest (kcal/mol)
1: H8-O1-C2-C3 0°; C2-C3-S4-H10 98°; O1-C2-C5-C6 -61°; C2-C5-C6-F7 -65° | 0.00
2: H8-O1-C2-C3 -1°; C2-C3-S4-H10 -99°; O1-C2-C5-C6 -61°; C2-C5-C6-F7 -66° | 0.16
3: H8-O1-C2-C3 1°; C2-C3-S4-H10 100°; O1-C2-C5-C6 -62°; C2-C5-C6-F7 -180° | 0.37
4: H8-O1-C2-C3 -1°; C2-C3-S4-H10 102°; O1-C2-C5-C6 173°; C2-C5-C6-F7 68° | 0.93

### O/C(=C\S)CCc1ccccc1

1: H13-O1-C2-C3 0°; C2-C3-S4-H15 -101°; O1-C2-C5-C6 -62°; C2-C5-C6-C7 -63°; C5-C6-C7-C8 -84° | 0.00
2: H13-O1-C2-C3 0°; C2-C3-S4-H15 -100°; O1-C2-C5-C6 -63°; C2-C5-C6-C7 180°; C5-C6-C7-C8 95° | 0.63
3: H13-O1-C2-C3 -1°; C2-C3-S4-H15 -99°; O1-C2-C5-C6 180°; C2-C5-C6-C7 180°; C5-C6-C7-C8 85° | 1.28
4: H13-O1-C2-C3 0°; C2-C3-S4-H15 -100°; O1-C2-C5-C6 178°; C2-C5-C6-C7 -66°; C5-C6-C7-C8 -44° | 1.90
5: H13-O1-C2-C3 -1°; C2-C3-S4-H15 -99°; O1-C2-C5-C6 -180°; C2-C5-C6-C7 67°; C5-C6-C7-C8 -136° | 2.07

### O/C(=C/S)Cc1ccccc1

1: H12-O1-C2-C3 -3°; C2-C3-S4-H14 120°; O1-C2-C5-C6 -79°; C2-C5-C6-C7 -94° | 0.00
2: H12-O1-C2-C3 -162°; C2-C3-S4-H14 -123°; O1-C2-C5-C6 -50°; C2-C5-C6-C7 104° | 0.05
3: H12-O1-C2-C3 3°; C2-C3-S4-H14 97°; O1-C2-C5-C6 80°; C2-C5-C6-C7 101° | 0.21
4: H12-O1-C2-C3 -162°; C2-C3-S4-H14 110°; O1-C2-C5-C6 -53°; C2-C5-C6-C7 -73° | 0.21
5: H12-O1-C2-C3 2°; C2-C3-S4-H14 102°; O1-C2-C5-C6 75°; C2-C5-C6-C7 95° | 0.21

### O/C(=C\S)Cc1ccccc1

1: H12-O1-C2-C3 0°; C2-C3-S4-H14 -100°; O1-C2-C5-C6 179°; C2-C5-C6-C7 90° | 0.00
2: H12-O1-C2-C3 -2°; C2-C3-S4-H14 -100°; O1-C2-C5-C6 -67°; C2-C5-C6-C7 97° | 0.55
3: H12-O1-C2-C3 -2°; C2-C3-S4-H14 -99°; O1-C2-C5-C6 -67°; C2-C5-C6-C7 -94° | 0.56
4: H12-O1-C2-C3 -160°; C2-C3-S4-H14 0°; O1-C2-C5-C6 -55°; C2-C5-C6-C7 -61° | 3.00

### O/C(=C\[SiH3])COC(F)(F)F

1: H11-O1-C2-C3 0°; O1-C2-C5-O6 -180°; C2-C5-O6-C7 180°; C5-O6-C7-F8 -60° | 0.00
2: H11-O1-C2-C3 -1°; O1-C2-C5-O6 180°; C2-C5-O6-C7 -108°; C5-O6-C7-F8 -65° | 0.41
3: H11-O1-C2-C3 4°; O1-C2-C5-O6 67°; C2-C5-O6-C7 -174°; C5-O6-C7-F8 -59° | 1.27
4: H11-O1-C2-C3 -166°; O1-C2-C5-O6 -40°; C2-C5-O6-C7 -88°; C5-O6-C7-F8 179°; hydrogen bond O1-H···O6 2.20 Å | 1.37
5: H11-O1-C2-C3 -4°; O1-C2-C5-O6 -56°; C2-C5-O6-C7 -72°; C5-O6-C7-F8 -51° | 1.53

### O/C(=C/[SiH3])COc1ccccc1

1: H13-O1-C2-C3 4°; O1-C2-C5-O6 -145°; C2-C5-O6-C7 74°; C5-O6-C7-C8 -3° | 0.00
2: H13-O1-C2-C3 -172°; O1-C2-C5-O6 -32°; C2-C5-O6-C7 -80°; C5-O6-C7-C8 7° | 0.07
3: H13-O1-C2-C3 -171°; O1-C2-C5-O6 -32°; C2-C5-O6-C7 -80°; C5-O6-C7-C8 8° | 0.24
4: H13-O1-C2-C3 -166°; O1-C2-C5-O6 -38°; C2-C5-O6-C7 176°; C5-O6-C7-C8 3° | 0.47
5: H13-O1-C2-C3 168°; O1-C2-C5-O6 35°; C2-C5-O6-C7 -176°; C5-O6-C7-C8 178° | 0.78